Electron affinities of radicals (computed, isolated molecules, 298.15 K, ±1.9 kJ/mol):

radical: anion; electron affinity (kJ/mol)
[NH]CN1CCC(S)C1: [NH-]CN1CCC(S)C1; 123
NCN1CCC([S])C1: NCN1CCC([S-])C1; 218
[NH]CN1CCCC1: [NH-]CN1CCCC1; 98
[NH]N1CCC(C=O)C1: [NH-]N1CCC(C=O)C1; 50
NN1CC[C](C=O)C1: NN1CC[C-](C=O)C1; 166
[NH]N1CCC(Cl)C1: [NH-]N1CCC(Cl)C1; 42
[NH]N1CCC(O)C1: [NH-]N1CCC(O)C1; 39
NN1CCC([O])C1: NN1CCC([O-])C1; 204
[O]C(=O)C1CCN(O)C1: O=C([O-])C1CCN(O)C1; 338
O=C(O)[C]1CCN(O)C1: O=C(O)[C-]1CCN(O)C1; 163
[O]C(=O)N1CCC(O)C1: O=C([O-])N1CCC(O)C1; 333
[O]C1CCN(C(=O)O)C1: O=C(O)N1CCC([O-])C1; 235
[O]C(=O)N1CCC(S)C1: O=C([O-])N1CCC(S)C1; 334
O=C(O)N1CCC([S])C1: O=C(O)N1CCC([S-])C1; 247
[O]C(=O)N1CCCC1: O=C([O-])N1CCCC1; 309
O=C[C]1CCN(Cl)C1: O=C[C-]1CCN(Cl)C1; 196
O=C[C]1CCN(O)C1: O=C[C-]1CCN(O)C1; 169
[O]N1CCC(C=O)C1: O=CC1CCN([O-])C1; 131